Conformers (calculated, gas phase, atoms numbered as in the SMILES, hydrogens last, ±0.1 kcal/mol)

**NC(=O)[C@@H]1CC[C@](OCC(=O)N[C@@H]2SCOC[C@@H]2Cl)(C(F)F)N1**

conformer: shape, relative energy (kcal/mol)
1: H24-N1-C2-O3 -1°; N1-C2-C4-C5 105°; C6-C7-O8-C9 51°; C7-O8-C9-C10 -91°; O8-C9-C10-O11 159°; N12 on C13 axial; Cl19 on C18 equatorial, 0.00
2: H24-N1-C2-O3 -177°; N1-C2-C4-C5 103°; C6-C7-O8-C9 148°; C7-O8-C9-C10 172°; O8-C9-C10-O11 177°; N12 on C13 equatorial; Cl19 on C18 axial, 1.82
3: H24-N1-C2-O3 -10°; N1-C2-C4-C5 151°; C6-C7-O8-C9 161°; C7-O8-C9-C10 -127°; O8-C9-C10-O11 176°; N12 on C13 axial; Cl19 on C18 equatorial, 5.38
4: H24-N1-C2-O3 -7°; N1-C2-C4-C5 -177°; C6-C7-O8-C9 60°; C7-O8-C9-C10 162°; O8-C9-C10-O11 175°; N12 on C13 equatorial; Cl19 on C18 axial, 5.53
5: H24-N1-C2-O3 -174°; N1-C2-C4-C5 177°; C6-C7-O8-C9 84°; C7-O8-C9-C10 75°; O8-C9-C10-O11 -142°, 6.48

**NC(=O)[C@@H]1CC[C@](OCC(=O)N[C@@H]2SCOC[C@H]2Cl)(C(F)F)N1**

1: H24-N1-C2-O3 5°; N1-C2-C4-C5 94°; C6-C7-O8-C9 -41°; C7-O8-C9-C10 106°; O8-C9-C10-O11 -173°; N12 on C13 equatorial; Cl19 on C18 equatorial, 0.00
2: H24-N1-C2-O3 -178°; N1-C2-C4-C5 118°; C6-C7-O8-C9 169°; C7-O8-C9-C10 -103°; O8-C9-C10-O11 176°; N12 on C13 equatorial; Cl19 on C18 equatorial, 2.01
3: H24-N1-C2-O3 4°; N1-C2-C4-C5 98°; C6-C7-O8-C9 65°; C7-O8-C9-C10 -170°; O8-C9-C10-O11 -173°; N12 on C13 axial; Cl19 on C18 axial, 4.28
4: H24-N1-C2-O3 1°; N1-C2-C4-C5 115°; C6-C7-O8-C9 -44°; C7-O8-C9-C10 91°; O8-C9-C10-O11 25°; N12 on C13 equatorial; Cl19 on C18 equatorial, 5.22

**CC/C=C/C(=O)CC#N**

1: C1-C2-C3-C4 2°; C3-C4-C5-O6 4°; C4-C5-C7-C8 39°, 0.00
2: C1-C2-C3-C4 120°; C3-C4-C5-O6 -175°; C4-C5-C7-C8 61°, 0.02
3: C1-C2-C3-C4 -116°; C3-C4-C5-O6 3°; C4-C5-C7-C8 40°, 0.25
4: C1-C2-C3-C4 122°; C3-C4-C5-O6 2°; C4-C5-C7-C8 40°, 0.28
5: C1-C2-C3-C4 0°; C3-C4-C5-O6 -180°; C4-C5-C7-C8 180°, 1.03

**CC(=O)[C@@]1(B(O)O)OC[C@@](O)(Br)[C@H]([N+](=O)[O-])S1**

1: C1-C2-C4-B5 73°; C2-C4-B5-O6 119°; C4-B5-O6-H21 1°; C4-B5-O7-H22 -178°; C9-C10-O11-H25 -164°; C2 on C4 axial; B5 on C4 equatorial; O11 on C10 axial; Br12 on C10 equatorial; N14 on C13 equatorial; hydrogen bond O6-H···O8 2.08 Å; hydrogen bond O11-H···O16 1.94 Å, 0.00
2: C1-C2-C4-B5 68°; C2-C4-B5-O6 -85°; C4-B5-O6-H21 -180°; C4-B5-O7-H22 180°; C9-C10-O11-H25 -164°; C2 on C4 axial; B5 on C4 equatorial; O11 on C10 axial; Br12 on C10 equatorial; N14 on C13 equatorial; hydrogen bond O11-H···O16 1.94 Å, 7.94
3: C1-C2-C4-B5 58°; C2-C4-B5-O6 65°; C4-B5-O6-H21 178°; C4-B5-O7-H22 -180°; C9-C10-O11-H25 -164°; C2 on C4 axial; B5 on C4 equatorial; O11 on C10 axial; Br12 on C10 equatorial; N14 on C13 equatorial; hydrogen bond O11-H···O16 1.94 Å, 8.00
4: C1-C2-C4-B5 -88°; C2-C4-B5-O6 93°; C4-B5-O6-H21 179°; C4-B5-O7-H22 176°; C9-C10-O11-H25 51°, 12.38